# Computed bond dissociation enthalpy by substituent (gas phase, 298.15 K, ±0.5 kcal/mol)

| substituent | molecule | product | bond dissociation enthalpy (kcal/mol) |
| --- | --- | --- | --- |
| dimethylamino | CN(C)c1cnc([N+](=O)[O-])cn1 | CN(C)c1[c]nc([N+](=O)[O-])cn1 + [H] | 105.0 |
| tert-butyl | CC(C)(C)c1cnc([N+](=O)[O-])cn1 | CC(C)(C)c1[c]nc([N+](=O)[O-])cn1 + [H] | 107.7 |
| vinyl | C=Cc1cnc([N+](=O)[O-])cn1 | C=Cc1[c]nc([N+](=O)[O-])cn1 + [H] | 108.0 |
| methylthio | CSc1cnc([N+](=O)[O-])cn1 | CSc1[c]nc([N+](=O)[O-])cn1 + [H] | 108.5 |
| cyclopropyl | O=[N+]([O-])c1cnc(C2CC2)cn1 | O=[N+]([O-])c1cnc(C2CC2)[c]n1 + [H] | 108.5 |
| isopropyl | CC(C)c1cnc([N+](=O)[O-])cn1 | CC(C)c1[c]nc([N+](=O)[O-])cn1 + [H] | 108.5 |
| ethyl | CCc1cnc([N+](=O)[O-])cn1 | CCc1[c]nc([N+](=O)[O-])cn1 + [H] | 108.6 |
| aminomethyl | NCc1cnc([N+](=O)[O-])cn1 | NCc1[c]nc([N+](=O)[O-])cn1 + [H] | 108.7 |
| methoxy | COc1cnc([N+](=O)[O-])cn1 | COc1[c]nc([N+](=O)[O-])cn1 + [H] | 109.2 |
| acetamido | CC(=O)Nc1cnc([N+](=O)[O-])cn1 | CC(=O)Nc1[c]nc([N+](=O)[O-])cn1 + [H] | 110.0 |
| bromo | O=[N+]([O-])c1cnc(Br)cn1 | O=[N+]([O-])c1cnc(Br)[c]n1 + [H] | 110.3 |
| trifluoromethyl | O=[N+]([O-])c1cnc(C(F)(F)F)cn1 | O=[N+]([O-])c1cnc(C(F)(F)F)[c]n1 + [H] | 110.4 |

| substituent | molecule | product | bond dissociation enthalpy (kcal/mol) |
| --- | --- | --- | --- |
| cyano | CC#CCC(=N)C#N | CC#C[CH]C(=N)C#N + [H] | 80.0 |
| chloromethyl | CC#CCC(=N)CCl | CC#C[CH]C(=N)CCl + [H] | 81.3 |
| nitro | CC#CCC(=N)[N+](=O)[O-] | CC#C[CH]C(=N)[N+](=O)[O-] + [H] | 81.4 |
| H | CC#CCC=N | CC#C[CH]C=N + [H] | 81.9 |
| methoxycarbonyl | CC#CCC(=N)C(=O)OC | CC#C[CH]C(=N)C(=O)OC + [H] | 82.1 |
| phenyl | CC#CCC(=N)c1ccccc1 | CC#C[CH]C(=N)c1ccccc1 + [H] | 83.0 |
| isopropenyl | C=C(C)C(=N)CC#CC | C=C(C)C(=N)[CH]C#CC + [H] | 83.7 |
| hydroxy | CC#CCC(=N)O | CC#C[CH]C(=N)O + [H] | 84.5 |

| substituent | molecule | product | bond dissociation enthalpy (kcal/mol) |
| --- | --- | --- | --- |
| allyl | C=CCC(CN)CCC | [CH2]C(CC=C)CCC + [NH2] | 85.0 |
| H | CCCCCN | [CH2]CCCC + [NH2] | 85.3 |
| methyl | CCCC(C)CN | [CH2]C(C)CCC + [NH2] | 85.4 |
| methylthio | CCCC(CN)SC | [CH2]C(CCC)SC + [NH2] | 85.6 |
| 4-(trifluoromethyl)phenyl | CCCC(CN)c1ccc(C(F)(F)F)cc1 | [CH2]C(CCC)c1ccc(C(F)(F)F)cc1 + [NH2] | 86.5 |
| carbamoyl | CCCC(CN)C(N)=O | [CH2]C(CCC)C(N)=O + [NH2] | 87.7 |
| hydroxymethyl | CCCC(CN)CO | [CH2]C(CO)CCC + [NH2] | 87.8 |
| hydroxy | CCCC(O)CN | [CH2]C(O)CCC + [NH2] | 88.9 |